Conformers of CC[C@](C)(N)c1c(C=O)nnnc1C(=O)O[C@@](NC)(NO)P(C)C (computed, isolated molecules, atoms numbered as in the SMILES, hydrogens last, from a machine-learned potential, ±0.1 kcal/mol):

| conformer | shape | relative energy (kcal/mol) |
| --- | --- | --- |
| 1 | C1-C2-C3-C4 -63°; C2-C3-N5-H33 -64°; C2-C3-C6-C7 -152°; C6-C7-C8-O9 -25°; N12-C13-C14-O15 -117°; hydrogen bond N20-H···O15 2.08 Å | 0.00 |
| 2 | C1-C2-C3-C4 -178°; C2-C3-N5-H33 -27°; C2-C3-C6-C7 147°; C6-C7-C8-O9 76°; N12-C13-C14-O15 118°; hydrogen bond N20-H···O15 2.12 Å | 1.89 |
| 3 | C1-C2-C3-C4 58°; C2-C3-N5-H33 106°; C2-C3-C6-C7 -74°; C6-C7-C8-O9 9°; N12-C13-C14-O15 -61°; hydrogen bond N20-H···O15 2.04 Å | 2.84 |
| 4 | C1-C2-C3-C4 52°; C2-C3-N5-H33 150°; C2-C3-C6-C7 91°; C6-C7-C8-O9 -75°; N12-C13-C14-O15 -123° | 4.98 |
| 5 | C1-C2-C3-C4 59°; C2-C3-N5-H33 164°; C2-C3-C6-C7 -84°; C6-C7-C8-O9 -129°; N12-C13-C14-O15 -72°; hydrogen bond N18-H···O15 2.19 Å; hydrogen bond N20-H···O15 2.17 Å | 5.62 |